Bonds broken and formed (computed, isolated molecules, 298.15 K, bond dissociation enthalpies in kJ/mol, ±2 kJ/mol)

O=C1CC(C(=O)O)CN1 + S → O=C(O)S + O=C1CCCN1: ΔH 17.8 kJ/mol
  broken: C-C in O=C1CC(C(=O)O)CN1 374.1, S-H in S 380.5
  formed: C-S in O=C(O)S 326.6, C-H in O=C1CCCN1 410.2